Reaction energies, calculated (gas phase, 298.15 K, ±3 kJ/mol):

| reaction | type | ΔH (kJ/mol) | ΔG (kJ/mol) |
| --- | --- | --- | --- |
| Cc1ccc2ccc(C=O)cc2n1 + hydrogen, [H][H] -> Cc1ccc2ccc(CO)cc2n1 | hydrogenation of the C=O bond | -58 | -24 |
| Cc1ccc2ccc(C=O)cc2n1 + methanol, CO -> COC(O)c1ccc2ccc(C)nc2c1 | addition of methanol to the carbonyl group | -33 | 20 |
| OC1CCCC1O -> OC1=CCCC1 + water, O | loss of water | 26 | -20 |
| OC1CCCC1O -> O=C1CCCC1O + hydrogen, [H][H] | loss of hydrogen from the alcohol | 55 | 20 |
| C=CCC=CC(C=C)OC=C + chlorine, ClCl -> C=CCC=CC(Cl)(C=C)OC=C + hydrogen chloride, Cl | chlorination of a saturated carbon | -129 | -127 |
| C=CCC=CC(C=C)OC=C + bromine, BrBr -> C=CCC=CC(OC=C)C(Br)CBr | addition of bromine to the C=C bond | -124 | -77 |
| CC#CCS(=O)(=O)O + methane, C -> C#CCS(=O)(=O)O + ethane, CC | exchange of groups with methane | 33 | 34 |
| CC#CCS(=O)(=O)O + hydrogen, [H][H] -> CC=CCS(=O)(=O)O | hydrogenation of the C#C bond to C=C | -173 | -133 |
| O=C(NCC1CC1)c1ccccc1 + hydrogen, [H][H] -> CCCCNC(=O)c1ccccc1 | opening of the three-membered ring with hydrogen | -151 | -119 |
| O=C(NCC1CC1)c1ccccc1 + chlorine, ClCl -> O=C(NCC1CC1Cl)c1ccccc1 + hydrogen chloride, Cl | chlorination of a saturated carbon | -121 | -118 |